Relaxed molecules: calculated positions (Å); atoms in the order of the SMILES, hydrogens last

atom  x (Å)   y (Å)   z (Å)
N1    -1.656  -0.739  5.661
C2    -1.084  -0.642  4.659
C3    -0.375  -0.520  3.418
C4    -0.425  0.676   2.702
C5    0.260   0.786   1.500
C6    1.001   -0.284  1.002
C7    1.742   -0.174  -0.307
C8    1.218   -1.161  -1.327
O9    1.910   -2.038  -1.795
C10   -0.247  -1.056  -1.763
O11   -0.509  -2.012  -2.751
C12   -0.577  0.330   -2.224
C13   -1.407  1.234   -1.621
C14   -1.437  2.487   -2.291
C15   -0.627  2.504   -3.390
S16   0.166   1.004   -3.621
C17   1.047   -1.476  1.728
C18   0.364   -1.600  2.929
H19   -0.996  1.507   3.089
H20   0.218   1.711   0.941
H21   2.802   -0.386  -0.173
H22   1.633   0.833   -0.709
H23   -0.855  -1.247  -0.869
H24   0.299   -2.542  -2.826
H25   -1.976  1.001   -0.733
H26   -2.040  3.327   -1.983
H27   -0.475  3.307   -4.090
H28   1.621   -2.312  1.351
H29   0.402   -2.521  3.490

Bonds of each atom but hydrogen, with their lengths:
N1: C2 1.158
C2: N1 1.158, C3 1.434
C3: C2 1.434, C4 1.395, C18 1.397
C4: C3 1.395, C5 1.388, H19 1.080
C5: C4 1.388, C6 1.394, H20 1.082
C6: C5 1.394, C7 1.508, C17 1.396
C7: C6 1.508, C8 1.513, H21 1.089, H22 1.090
C8: C7 1.513, O9 1.211, C10 1.532
O9: C8 1.211
C10: C8 1.532, O11 1.400, C12 1.497, H23 1.098
O11: C10 1.400, H24 0.969
C12: C10 1.497, C13 1.367, S16 1.720
C13: C12 1.367, C14 1.421, H25 1.080
C14: C13 1.421, C15 1.365, H26 1.079
C15: C14 1.365, S16 1.712, H27 1.076
S16: C12 1.720, C15 1.712
C17: C6 1.396, C18 1.387, H28 1.082
C18: C3 1.397, C17 1.387, H29 1.079

Double bond: C8=O9
Triple bond: N1#C2
Aromatic bonds: C3:C4, C3:C18, C4:C5, C5:C6, C6:C17, C12:C13, C12:S16, C13:C14, C14:C15, C15:S16, C17:C18

SMILES: N#Cc1ccc(CC(=O)[C@H](O)c2cccs2)cc1

---

atom  x (Å)   y (Å)   z (Å)
C1    2.090   0.321   -2.443
C2    1.458   1.418   -2.860
O3    0.381   2.025   -2.295
C4    -0.095  1.464   -1.090
C5    -0.910  0.226   -1.334
C6    -1.035  -0.810  -0.497
Si7   -0.333  -1.168  1.204
C8    0.230   -2.948  1.168
C9    1.110   -0.089  1.701
C10   -1.716  -0.964  2.438
C11   -0.938  2.562   -0.455
F12   -1.997  2.880   -1.196
F13   -1.383  2.157   0.741
F14   -0.226  3.671   -0.260
H15   1.782   -0.256  -1.588
H16   2.945   -0.017  -3.008
H17   1.766   1.963   -3.739
H18   0.733   1.281   -0.405
H19   -1.440  0.245   -2.282
H20   -1.701  -1.595  -0.856
H21   1.045   -3.094  0.456
H22   -0.585  -3.614  0.880
H23   0.585   -3.263  2.150
H24   0.822   0.953   1.846
H25   1.498   -0.456  2.652
H26   1.930   -0.125  0.982
H27   -2.059  0.071   2.469
H28   -2.571  -1.591  2.180
H29   -1.386  -1.244  3.439

Bonds of each atom but hydrogen, with their lengths:
C1: C2 1.333, H15 1.076, H16 1.079
C2: C1 1.333, O3 1.359, H17 1.079
O3: C2 1.359, C4 1.412
C4: O3 1.412, C5 1.502, C11 1.523, H18 1.090
C5: C4 1.502, C6 1.338, H19 1.086
C6: C5 1.338, Si7 1.875, H20 1.090
Si7: C6 1.875, C8 1.867, C9 1.869, C10 1.865
C8: Si7 1.867, H21 1.092, H22 1.091, H23 1.091
C9: Si7 1.869, H24 1.091, H25 1.091, H26 1.091
C10: Si7 1.865, H27 1.091, H28 1.091, H29 1.091
C11: C4 1.523, F12 1.331, F13 1.339, F14 1.332
F12: C11 1.331
F13: C11 1.339
F14: C11 1.332

Double bonds: C1=C2, C5=C6

SMILES: C=CO[C@H](/C=C\[Si](C)(C)C)C(F)(F)F